**Calculated tautomeric equilibria (isolated molecules, 298.15 K, ±0.02 to 0.04 eV)**

tautomer A,tautomer B,ΔH (A to B) (eV),ΔG (A to B) (eV),B at equilibrium (%)
NCc1c[nH]c(-c2ccccc2)n1,NCc1cnc(-c2ccccc2)[nH]1,-0.024,-0.013,62
C[Si](C)(C)C(Br)CCC(=O)O,C[Si](C)(C)C(Br)CC=C(O)O,1.082,1.095,<1
COC(=O)c1cc(N)n[nH]1,COC(O)=C1CC(=N)N=N1,1.961,1.964,<1
COC(=O)c1cc(N)n[nH]1,COC(=O)C1CC(=N)N=N1,1.234,1.230,<1
COC(=O)c1cc(N)n[nH]1,COC(=O)C1=NNC(=N)C1,0.740,0.717,<1
COC(=O)c1cc(N)n[nH]1,COC(O)=C1C=C(N)N=N1,1.380,1.392,<1
O=C(Cc1ccco1)OP(=O)(O)O,O=P(O)(O)OC(O)=Cc1ccco1,0.698,0.719,<1
CC(=O)Oc1cc(C2CC2)oc1C(C)(C)C,C=C(O)Oc1cc(C2CC2)oc1C(C)(C)C,1.166,1.178,<1
C=CCC(C(C)=O)P(C(F)F)N(C(N)=O)C(=O)c1nnn[nH]1,C=CCC(C(C)=O)P(C(F)F)N(C(N)=O)C(O)=C1N=NN=N1,1.299,1.316,<1
C=CCC(C(C)=O)P(C(F)F)N(C(N)=O)C(=O)c1nnn[nH]1,C=CCC(C(C)=O)P(C(F)F)N(C(=N)O)C(O)=C1N=NN=N1,1.753,1.766,<1
C=CCC(C(C)=O)P(C(F)F)N(C(N)=O)C(=O)c1nnn[nH]1,C=CCC(=C(C)O)P(C(F)F)N(C(=N)O)C(=O)c1nnn[nH]1,1.319,1.316,<1
COc1ccc(CC(=O)CC(O)C2CO2)cc1,COc1ccc(CC(O)=CC(O)C2CO2)cc1,0.389,0.395,<1
COc1ccc(CC(=O)CC(O)C2CO2)cc1,COc1ccc(C=C(O)CC(O)C2CO2)cc1,0.306,0.335,<1
Nc1cnccc1C(=O)O,N=C1C=NC=CC1C(=O)O,1.437,1.436,<1